Deprotonation enthalpies, calculated (gas phase, 298.15 K, from a machine-learned potential, ±0.5 kcal/mol):

C#CCC(CC=C)=NO:

{"ion_formed": "C#CCC(CC=C)=N[O-]", "atom": "O", "deprotonation_enthalpy_kcal_per_mol": 356.9}
{"ion_formed": "[C-]#CCC(CC=C)=NO", "atom": "C", "deprotonation_enthalpy_kcal_per_mol": 373.2}

C=CCC(=NO)B(O)O:

{"ion_formed": "C=CCC(=N[O-])B(O)O", "atom": "O", "deprotonation_enthalpy_kcal_per_mol": 343.4}
{"ion_formed": "C=CCC(=NO)B([O-])O", "atom": "O", "deprotonation_enthalpy_kcal_per_mol": 352.2}

C=CCC(=NO)C(=C)C:

{"ion_formed": "C=CCC(=N[O-])C(=C)C", "atom": "O", "deprotonation_enthalpy_kcal_per_mol": 352.8}

C=CCC(=NO)C(C)=O:

{"ion_formed": "C=CCC(=NO)C([CH2-])=O", "atom": "C", "deprotonation_enthalpy_kcal_per_mol": 360.9}

C=CCC(=NO)C1CC1:

{"ion_formed": "C=CCC(=N[O-])C1CC1", "atom": "O", "deprotonation_enthalpy_kcal_per_mol": 360.8}

C=CCC(=NO)N(C)C:

{"ion_formed": "C=CCC(=N[O-])N(C)C", "atom": "O", "deprotonation_enthalpy_kcal_per_mol": 364.3}

C=CCC(=NO)SC:

{"ion_formed": "C=CCC(=N[O-])SC", "atom": "O", "deprotonation_enthalpy_kcal_per_mol": 356.1}

C=CCC(Br)=NO:

{"ion_formed": "C=CCC(Br)=N[O-]", "atom": "O", "deprotonation_enthalpy_kcal_per_mol": 349.1}

C=CCC(CC)=NO:

{"ion_formed": "C=CCC(CC)=N[O-]", "atom": "O", "deprotonation_enthalpy_kcal_per_mol": 361.8}

C=CCC(O)=NO:

{"ion_formed": "C=CCC([O-])=NO", "atom": "O", "deprotonation_enthalpy_kcal_per_mol": 340.2}

C=CC(O)CC(S)C=C:

{"ion_formed": "C=CC(O)CC([S-])C=C", "atom": "S", "deprotonation_enthalpy_kcal_per_mol": 345.8}